**Computed tautomeric equilibria (isolated molecules, 298.15 K, ±1.5 kJ/mol)**

| tautomer A | tautomer B | ΔH (A to B) (kJ/mol) | ΔG (A to B) (kJ/mol) | B at equilibrium (%) |
| --- | --- | --- | --- | --- |
| CC(C)(C)COC(O)=COP(=O)(O)O | CC(C)(C)COC(=O)COP(=O)(O)O | -112.0 | -106.7 | >99 |
| OC1=CC(O)OC1O | O=C1OC(O)CC1O | -90.8 | -89.5 | >99 |
| O=C1CC(O)OC1O | O=C1OC(O)CC1O | -54.6 | -54.5 | >99 |
| OC1=C(O)OC(O)C1 | O=C1OC(O)CC1O | -114.1 | -111.5 | >99 |